Deprotonation enthalpies (computed, isolated molecules, 298.15 K, machine-learned potential, ±0.5 kcal/mol)

NC12CCCCC1C(Cl)CCC2:

ion formed: atom, deprotonation enthalpy (kcal/mol)
[NH-]C12CCCCC1C(Cl)CCC2: N, 382.3

NC12SSCC1NCC2CCO:

NC12SSCC1[N-]CC2CCO: N, 366.3

NC1C(Cl)CSC1NC(=O)C1CCCCC1:

NC1C(Cl)CSC1[N-]C(=O)C1CCCCC1: N, 345.5
NC1C(Cl)CSC1NC(=O)[C-]1CCCCC1: C, 368.1
[NH-]C1C(Cl)CSC1NC(=O)C1CCCCC1: N, 371.0

NC1C(F)CC1(N)O:

NC1C(F)CC1(N)[O-]: O, 360.4
[NH-]C1(O)CC(F)C1N: N, 372.3

NC1C(F)CC1NO:

NC1C(F)CC1N[O-]: O, 371.1
NC1C(F)CC1[N-]O: N, 377.1
[NH-]C1C(F)CC1NO: N, 379.4

NC1CC(C(=O)O)CN1:

NC1CC(C(=O)[O-])CN1: O, 340.0
NC1C[C-](C(=O)O)CN1: C, 367.7
NC1CC(C(=O)O)C[N-]1: N, 370.1